Interaction energies (calculated, isolated molecules, molecules kept rigid in the shapes that they have in contact, zero with the same shapes far apart, ±0.4 kJ/mol):

**NCSCF and hydrogen chloride (Cl), N···H**

distance (Å)  interaction energy (kJ/mol)
1.32          -15
1.52          -37
1.72          -42
1.92          -39
2.12          -34
2.42          -25
2.72          -18
3.22          -10
3.72          -5
4.72          -2
5.72          -1
7.72          0

**fluoroform (FC(F)F) and toluene (Cc1ccccc1), C···C**

distance (Å)  interaction energy (kJ/mol)
3.06          -11
3.26          -18
3.46          -20
3.66          -19
3.86          -17
4.16          -13
4.46          -10
4.96          -6
5.46          -4
6.46          -2
7.46          -1
9.46          0

**C=CC(=O)CCl and acetic acid (CC(=O)O), Cl···H**

distance (Å)  interaction energy (kJ/mol)
2.00          -11
2.20          -20
2.40          -21
2.60          -20
2.80          -18
3.10          -15
3.40          -12
3.90          -8
4.40          -5
5.40          -2
6.40          -1
8.40          0